Reaction enthalpies from bond strengths, calculated (gas phase, 298.15 K, bond dissociation enthalpies in kcal/mol, ±0.5 kcal/mol)

OCc1nc(Cl)cs1 + O (water) -> OO (hydrogen peroxide) + Cc1nc(Cl)cs1: ΔH 59.7 kcal/mol
  broken: O-C in OCc1nc(Cl)cs1 79.8, O-H in O (water) 118.6
  formed: O-O in OO (hydrogen peroxide) 50.1, C-H in Cc1nc(Cl)cs1 88.6

OB(O)CCC(Br)c1ccc(Cl)cc1 + CCl (chloromethane) -> CCCB(O)O + Clc1ccc(C(Cl)Br)cc1: ΔH 5.9 kcal/mol
  broken: C-C in OB(O)CCC(Br)c1ccc(Cl)cc1 77.2, C-Cl in CCl (chloromethane) 83.6
  formed: C-C in CCCB(O)O 87.2, C-Cl in Clc1ccc(C(Cl)Br)cc1 67.7

FCCc1ccncc1 + Br (hydrogen bromide) -> Brc1ccncc1 + CCF: ΔH 6.4 kcal/mol
  broken: C-C in FCCc1ccncc1 103.1, Br-H in Br (hydrogen bromide) 87.2
  formed: C-Br in Brc1ccncc1 81.0, C-H in CCF 102.9